**Bond strengths (computed, isolated molecules, 298.15 K, some bonds left out, from a machine-learned potential, ±0.5 kcal/mol)**

**Cc1ccc(NC(B(O)O)C(=O)O)cc1**

bond	radicals formed	bond dissociation enthalpy (kcal/mol)
C-N	Cc1ccc([NH])cc1 + O=C(O)[CH]B(O)O	67.7
C-C	Cc1ccc(N[CH]B(O)O)cc1 + O=[C]O	77.2
C-H	Cc1ccc(N[C](B(O)O)C(=O)O)cc1 + [H]	78.2
C-B	Cc1ccc(N[CH]C(=O)O)cc1 + O[B]O	86.0
N-H	Cc1ccc([N]C(B(O)O)C(=O)O)cc1 + [H]	86.5
C-H	[CH2]c1ccc(NC(B(O)O)C(=O)O)cc1 + [H]	92.8
C-N	Cc1cc[c]cc1 + [NH]C(B(O)O)C(=O)O	99.3
C-C	[CH3] + O=C(O)C(Nc1cc[c]cc1)B(O)O	104.0
C-H	Cc1[c]cc(NC(B(O)O)C(=O)O)cc1 + [H]	112.5
C-O	Cc1ccc(NC([C]=O)B(O)O)cc1 + [OH]	112.5
C-H	Cc1c[c]c(NC(B(O)O)C(=O)O)cc1 + [H]	112.8
O-H	Cc1ccc(NC(B([O])O)C(=O)O)cc1 + [H]	120.6
B-O	Cc1ccc(NC([B]O)C(=O)O)cc1 + [OH]	154.6

**N#CC(N)C(=O)O**

bond	radicals formed	bond dissociation enthalpy (kcal/mol)
C-C	N#C[CH]N + O=[C]O	71.4
C-H	N#C[C](N)C(=O)O + [H]	72.9
C-N	N#C[CH]C(=O)O + [NH2]	74.9
C-C	[C]#N + N[CH]C(=O)O	94.1
N-H	N#CC([NH])C(=O)O + [H]	103.6
C-O	N#CC(N)[C]=O + [OH]	109.5

**N#CC(Nc1cccs1)C(=O)O**

bond	radicals formed	bond dissociation enthalpy (kcal/mol)
C-N	N#C[CH]C(=O)O + [NH]c1cccs1	51.1
C-C	N#C[CH]Nc1cccs1 + O=[C]O	69.5
C-H	N#C[C](Nc1cccs1)C(=O)O + [H]	73.9
N-H	N#CC([N]c1cccs1)C(=O)O + [H]	81.3
C-C	[C]#N + O=C(O)[CH]Nc1cccs1	90.9
C-N	N#CC([NH])C(=O)O + [c]1cccs1	103.6
C-O	N#CC([C]=O)Nc1cccs1 + [OH]	109.9
C-H	N#CC(Nc1c[c]cs1)C(=O)O + [H]	115.4
C-H	N#CC(Nc1[c]ccs1)C(=O)O + [H]	116.1
C-H	N#CC(Nc1cc[c]s1)C(=O)O + [H]	118.1

**N#CCC(NBr)C(=O)O**

bond	radicals formed	bond dissociation enthalpy (kcal/mol)
Br-N	N#CCC([NH])C(=O)O + [Br]	49.3
C-N	N#CC[CH]C(=O)O + [NH]Br	70.5
N-H	N#CCC([N]Br)C(=O)O + [H]	92.8
C-H	N#C[CH]C(NBr)C(=O)O + [H]	94.8
C-O	N#CCC([C]=O)NBr + [OH]	109.9
C-C	[C]#N + [CH2]C(NBr)C(=O)O	119.3

**N#CCC(NCl)C(=O)O**

bond	radicals formed	bond dissociation enthalpy (kcal/mol)
Cl-N	N#CCC([NH])C(=O)O + [Cl]	58.8
C-C	[CH2]C#N + O=C(O)[CH]NCl	65.6
C-N	N#CC[CH]C(=O)O + [NH]Cl	68.9
C-H	N#CC[C](NCl)C(=O)O + [H]	83.6
N-H	N#CCC([N]Cl)C(=O)O + [H]	91.0
C-H	N#C[CH]C(NCl)C(=O)O + [H]	95.0
C-O	N#CCC([C]=O)NCl + [OH]	109.8
O-H	N#CCC(NCl)C([O])=O + [H]	111.8
C-C	[C]#N + [CH2]C(NCl)C(=O)O	118.8

**N#CCNC(C(=O)O)c1ccc(C#N)cc1**

bond	radicals formed	bond dissociation enthalpy (kcal/mol)
C-N	N#CC[NH] + N#Cc1ccc([CH]C(=O)O)cc1	68.4
C-C	N#CCN[CH]c1ccc(C#N)cc1 + O=[C]O	71.9
C-N	[CH2]C#N + N#Cc1ccc(C([NH])C(=O)O)cc1	75.7
C-H	N#CCN[C](C(=O)O)c1ccc(C#N)cc1 + [H]	77.3
C-H	N#C[CH]NC(C(=O)O)c1ccc(C#N)cc1 + [H]	82.1
C-C	N#CCN[CH]C(=O)O + N#Cc1cc[c]cc1	84.1
N-H	N#CC[N]C(C(=O)O)c1ccc(C#N)cc1 + [H]	98.5
C-O	N#CCNC([C]=O)c1ccc(C#N)cc1 + [OH]	109.2
C-C	[C]#N + [CH2]NC(C(=O)O)c1ccc(C#N)cc1	110.4
C-H	N#CCNC(C(=O)O)c1[c]cc(C#N)cc1 + [H]	113.1
C-H	N#CCNC(C(=O)O)c1c[c]c(C#N)cc1 + [H]	114.8
C-C	N#CCNC(C(=O)O)c1cc[c]cc1 + [C]#N	132.0

**N#CCNC(CF)C(=O)O**

bond	radicals formed	bond dissociation enthalpy (kcal/mol)
C-C	N#CCN[CH]C(=O)O + [CH2]F	72.3
C-N	[CH2]C#N + [NH]C(CF)C(=O)O	73.9
C-N	N#CC[NH] + O=C(O)[CH]CF	79.0
C-H	N#CCN[C](CF)C(=O)O + [H]	80.6
C-H	N#C[CH]NC(CF)C(=O)O + [H]	82.3
C-C	N#CCN[CH]CF + O=[C]O	83.3
N-H	N#CC[N]C(CF)C(=O)O + [H]	98.3
C-H	N#CCNC([CH]F)C(=O)O + [H]	100.0
C-O	N#CCNC([C]=O)CF + [OH]	107.9
C-C	[C]#N + [CH2]NC(CF)C(=O)O	110.9
C-F	[CH2]C(NCC#N)C(=O)O + [F]	111.1

**N#CCNC(CN)C(=O)O**

bond	radicals formed	bond dissociation enthalpy (kcal/mol)
C-C	N#CCN[CH]C(=O)O + [CH2]N	66.4
C-N	[CH2]C#N + [NH]C(CN)C(=O)O	74.5
C-N	N#CC[NH] + NC[CH]C(=O)O	80.2
C-H	N#CCN[C](CN)C(=O)O + [H]	81.3
C-H	N#C[CH]NC(CN)C(=O)O + [H]	84.1
C-C	N#CCN[CH]CN + O=[C]O	84.1
C-N	[CH2]C(NCC#N)C(=O)O + [NH2]	87.5
C-H	N#CCNC([CH]N)C(=O)O + [H]	91.6
N-H	N#CC[N]C(CN)C(=O)O + [H]	98.2
N-H	N#CCNC(C[NH])C(=O)O + [H]	100.7
C-O	N#CCNC([C]=O)CN + [OH]	108.8
C-C	[C]#N + [CH2]NC(CN)C(=O)O	113.5